Distorted molecules, computed forces (eV/Å, ±0.009) and positions (Å). Atoms in the order of the SMILES, hydrogens last

C=CC[C@H](C=C)OC/C=C/F

Energy above the relaxed shape: 9.319 eV

Forces:
C1 3.816 13.027 5.619
C2 -2.782 -0.263 -3.456
C3 -1.198 -2.942 -0.708
C4 2.351 -0.502 -1.941
C5 12.750 -8.680 7.712
C6 -4.929 2.066 -2.302
O7 0.221 5.511 -5.387
C8 -4.820 -7.445 11.324
C9 6.244 5.058 -8.136
C10 -14.940 12.118 -6.028
F11 11.049 -13.792 7.611
H12 0.783 -4.012 1.567
H13 -1.504 -8.011 -4.430
H14 0.029 0.274 0.459
H15 -0.390 0.593 -0.117
H16 2.016 0.304 -0.610
H17 -2.742 -1.247 0.973
H18 -7.159 9.084 -3.408
H19 0.020 -2.257 -0.670
H20 0.889 0.407 0.326
H21 1.578 2.787 -0.633
H22 0.221 -0.693 -2.644
H23 -1.412 -1.529 3.902
H24 -0.094 0.145 0.975

Positions:
C1 -1.811 -0.640 -3.186
C2 -0.770 -0.481 -2.210
C3 -0.252 0.832 -1.621
C4 -0.486 0.802 -0.147
C5 -0.207 2.143 0.343
C6 0.996 2.268 1.181
O7 0.368 -0.450 0.350
C8 -0.173 -0.609 1.462
C9 0.553 -1.867 2.280
C10 1.966 -2.022 1.775
F11 2.516 -2.863 2.255
H12 -2.202 0.521 -3.701
H13 -1.895 -1.442 -3.625
H14 -0.264 -1.414 -1.977
H15 -0.636 1.680 -2.143
H16 0.785 0.791 -1.680
H17 -1.471 0.582 -0.024
H18 -0.744 2.804 0.088
H19 1.228 3.315 1.613
H20 1.369 1.296 1.452
H21 -1.235 -1.355 1.476
H22 -0.300 0.160 2.364
H23 0.336 -2.242 3.166
H24 2.259 -1.699 0.746

Cc1ccc(CC(=C=O)CN)cc1

Energy above the relaxed shape: 0.232 eV

Forces:
C1 -0.010 -0.006 -0.042
C2 0.024 0.003 -0.007
C3 -0.018 -0.011 0.036
C4 -0.005 0.003 -0.018
C5 0.018 -0.003 -0.006
C6 0.017 0.014 -0.011
C7 -0.112 0.016 -0.322
C8 -0.065 0.033 0.006
O9 0.038 -0.005 -0.022
C10 0.067 0.407 -0.757
N11 -1.428 -4.664 3.863
C12 -0.019 -0.003 0.037
C13 -0.020 0.000 -0.036
H14 -0.003 0.003 0.004
H15 -0.004 -0.008 0.028
H16 0.009 0.010 0.009
H17 0.006 0.005 -0.015
H18 0.004 0.003 -0.002
H19 0.000 -0.003 0.008
H20 0.001 -0.016 0.007
H21 0.028 0.004 0.099
H22 0.007 -0.020 0.010
H23 0.427 3.825 -2.330
H24 1.019 0.410 -0.544
H25 0.006 0.001 -0.013
H26 0.015 -0.002 0.023

Positions:
C1 4.078 -0.063 -0.492
C2 2.609 -0.316 -0.294
C3 1.725 -0.311 -1.368
C4 0.369 -0.569 -1.181
C5 -0.135 -0.839 0.087
C6 -1.609 -1.079 0.296
C7 -2.294 0.149 0.859
C8 -2.905 0.093 2.021
O9 -3.442 0.040 3.055
C10 -2.259 1.441 0.090
N11 -2.877 1.322 -1.265
C12 0.748 -0.835 1.166
C13 2.099 -0.580 0.979
H14 4.645 -0.992 -0.423
H15 4.272 0.372 -1.471
H16 4.465 0.615 0.266
H17 2.097 -0.103 -2.363
H18 -0.309 -0.552 -2.025
H19 -2.073 -1.327 -0.659
H20 -1.760 -1.925 0.967
H21 -1.215 1.712 -0.085
H22 -2.708 2.237 0.691
H23 -2.770 2.087 -1.784
H24 -3.880 1.106 -1.108
H25 0.371 -1.029 2.164
H26 2.768 -0.584 1.829

CP(C)CC(=O)/N=C\O

Energy above the relaxed shape: 3.428 eV

Forces:
C1 -4.316 -0.525 -6.768
P2 2.361 2.099 4.843
C3 -4.101 -4.438 4.364
C4 -0.036 2.936 -0.647
C5 1.904 -1.862 -2.486
O6 -0.483 0.318 2.436
N7 -2.304 -0.632 -0.060
C8 -5.427 -11.009 -3.988
O9 2.818 6.428 1.332
H10 -0.081 -1.318 1.426
H11 -0.417 2.176 1.201
H12 1.229 -0.743 -0.336
H13 1.287 0.583 1.074
H14 2.765 -0.348 -1.474
H15 0.099 2.508 -3.729
H16 0.351 -0.255 -0.444
H17 0.743 -0.393 0.568
H18 5.849 8.748 3.264
H19 -2.238 -4.275 -0.573

Positions:
C1 -1.898 -1.316 -0.058
P2 -0.855 -1.295 1.208
C3 -0.922 0.633 1.558
C4 0.773 -1.391 0.416
C5 0.959 -0.157 -0.517
O6 0.684 -0.330 -1.746
N7 1.732 0.978 -0.071
C8 1.835 1.986 -0.916
O9 1.490 1.882 -2.197
H10 -1.715 -0.546 -0.922
H11 -1.866 -2.380 -0.603
H12 -2.957 -1.063 0.278
H13 -0.186 0.863 2.257
H14 -2.010 0.770 2.147
H15 -0.950 1.241 0.781
H16 0.849 -2.330 -0.092
H17 1.463 -1.238 1.213
H18 2.347 2.599 -0.493
H19 1.021 1.116 -2.277

c1coc(-c2cc(C3CC3)no2)c1

Energy above the relaxed shape: 9.196 eV

Forces:
C1 7.429 -1.002 10.997
C2 1.110 -4.611 -3.975
O3 -0.003 0.868 -0.761
C4 -7.872 0.111 -9.634
C5 -11.790 12.571 -4.028
C6 10.463 -2.612 11.690
C7 -2.870 -1.628 1.802
C8 -2.614 1.503 0.824
C9 7.846 15.396 13.324
C10 2.387 -0.658 1.112
N11 1.530 0.745 -2.132
O12 -0.245 -1.613 -0.673
C13 1.962 1.736 1.759
H14 -5.128 1.481 -5.176
H15 -0.131 1.917 2.193
H16 3.767 -6.851 -2.371
H17 1.512 -2.846 -1.320
H18 0.940 0.051 -4.337
H19 -9.128 -13.229 -8.424
H20 0.742 -0.263 0.842
H21 -0.149 -0.168 -1.532
H22 0.241 -0.897 -0.180

Positions:
C1 -2.607 0.383 -3.714
C2 -1.651 -0.550 -3.544
O3 -0.905 -0.693 -2.409
C4 -1.212 0.364 -1.541
C5 -0.561 0.443 -0.388
C6 0.182 -0.246 0.144
C7 0.592 0.539 1.350
C8 1.433 0.192 2.478
C9 1.824 -1.361 2.733
C10 2.715 -0.319 2.159
N11 -0.351 1.408 1.640
O12 -0.994 1.587 0.409
C13 -2.416 0.939 -2.301
H14 -3.275 0.579 -4.341
H15 -1.439 -1.401 -4.356
H16 0.646 -1.019 -0.081
H17 1.128 1.070 3.274
H18 1.716 -1.450 4.078
H19 1.389 -1.983 2.379
H20 3.510 0.107 2.717
H21 3.058 -0.421 1.175
H22 -2.894 1.873 -1.939